## Computed geometry and vibrations of NCN(c1cnnc([N+](=O)[O-])c1)S(=O)(=O)c1cc(Cl)cc(S)c1N, C11H11ClN6O4S2 (gas phase, Å, at the energy minimum)

35
C11H11ClN6O4S2
N -3.96 -0.30 0.62
C -2.68 -0.23 0.00
N -1.57 -0.90 0.77
C -0.62 -1.64 0.03
C -0.13 -2.85 0.55
N 0.80 -3.59 -0.05
N 1.30 -3.18 -1.21
C 0.86 -2.06 -1.72
N 1.53 -1.63 -2.97
O 1.63 -0.41 -3.12
O 1.93 -2.48 -3.73
C -0.11 -1.22 -1.18
S -0.90 0.02 1.99
O -2.00 0.70 2.60
O -0.06 -0.86 2.75
C 0.10 1.20 1.16
C -0.51 2.43 0.88
C 0.15 3.36 0.12
Cl -0.59 4.89 -0.23
C 1.41 3.08 -0.39
C 2.03 1.87 -0.10
S 3.66 1.58 -0.73
C 1.40 0.90 0.72
N 2.05 -0.27 1.01
H -3.95 0.18 1.51
H -4.24 -1.26 0.77
H -2.71 -0.75 -0.95
H -2.42 0.81 -0.18
H -0.49 -3.22 1.50
H -0.39 -0.29 -1.66
H -1.50 2.63 1.28
H 1.92 3.80 -1.02
H 3.29 0.70 -1.68
H 1.74 -0.77 1.83
H 3.04 -0.26 0.82

Frequencies (harmonic, cm-1): 21, 38, 39, 52, 61, 74, 101, 128, 148, 157, 160, 171, 191, 218, 225, 234, 254, 286, 296, 308, 310, 334, 358, 376, 388, 393, 399, 406, 421, 452, 465, 518, 549, 564, 570, 576, 585, 593, 614, 647, 682, 740, 742, 747, 763, 772, 810, 841, 866, 883, 907, 912, 921, 929, 953, 962, 1000, 1021, 1027, 1099, 1107, 1111, 1153, 1160, 1176, 1196, 1228, 1253, 1261, 1306, 1324, 1334, 1375, 1394, 1400, 1413, 1419, 1424, 1457, 1485, 1504, 1581, 1590, 1610, 1614, 1632, 1651, 1683, 2661, 3060, 3123, 3212, 3216, 3218, 3223, 3530, 3533, 3618, 3653
Zero-point energy: 629 kJ/mol
Entropy at 298.15 K (vibrations below 60 cm^-1 counted as 60): 650.8 J/(mol K)
Rotational constants (GHz): 0.233, 0.189, 0.135